Conformers (computed, isolated molecules, atoms numbered as in the SMILES, hydrogens last, machine-learned potential, ±0.004 eV)

C#Cc1nc(/C=N/O)c(NO)nc1Br

{"conformer": "1", "shape": "N4-C5-C6-N7 -177°; C6-N7-O8-H17 178°; C5-C9-N10-O11 -169°; C9-N10-O11-H19 -10°; hydrogen bond N10-H···N7 2.06 Å; hydrogen bond O11-H···N12 1.97 Å", "relative_energy_ev": 0.000}
{"conformer": "2", "shape": "N4-C5-C6-N7 -175°; C6-N7-O8-H17 -178°; C5-C9-N10-O11 53°; C9-N10-O11-H19 -90°; hydrogen bond O11-H···N7 1.88 Å", "relative_energy_ev": 0.122}
{"conformer": "3", "shape": "N4-C5-C6-N7 -27°; C6-N7-O8-H17 180°; C5-C9-N10-O11 -173°; C9-N10-O11-H19 -3°; hydrogen bond O11-H···N12 1.93 Å", "relative_energy_ev": 0.347}

C=C[C@H](S/C=C/Br)C(=O)O

{"conformer": "1", "shape": "C1-C2-C3-S4 -111°; C2-C3-S4-C5 -56°; C3-S4-C5-C6 131°; C2-C3-C8-O9 39°; C3-C8-O10-H17 -177°", "relative_energy_ev": 0.000}
{"conformer": "2", "shape": "C1-C2-C3-S4 114°; C2-C3-S4-C5 -62°; C3-S4-C5-C6 -138°; C2-C3-C8-O9 47°; C3-C8-O10-H17 -177°", "relative_energy_ev": 0.017}
{"conformer": "3", "shape": "C1-C2-C3-S4 -115°; C2-C3-S4-C5 171°; C3-S4-C5-C6 -135°; C2-C3-C8-O9 -149°; C3-C8-O10-H17 177°", "relative_energy_ev": 0.042}